# Isomers, computed (isolated molecules, 298.15 K)

## C17H18N2S (±0.3 kcal/mol)

isomer: enthalpy above the lowest of these (kcal/mol)
C(=N\C1CCSCC1)/c1cc2ccncc2c2c1CC2: 0.0
C(=N/C1CCSCC1)/c1cc2ccncc2c2c1CC2: 6.1

## C6H12N2O3 (±0.5 kcal/mol)

CCCOC(=O)NCC(N)=O: 0.0
CC(=O)O[C@H](CN)CC(N)=O: 5.6
CC(=O)NCN(C)C(=O)CO: 13.6
COCC(=O)N(C)CC(N)=O: 25.8
CC(=O)[C@H](N)C(=O)OCCN: 27.3
COC(=O)C/C(=N\O)N(C)C: 67.0
CC(=O)NC(C)(C)C[N+](=O)[O-]: 71.0
COC1CCN([N+](=O)[O-])CC1: 110.5

## C10H20N4O (±0.7 kcal/mol)

CC(C)CN(C)c1cnc(CN)n1CO: 0.0
C=C[C@H]1NO[C@@H]2[C@H]1CC[C@]2(NN)N(C)C: 78.5

## C16H24FNO3 (±0.3 kcal/mol)

C#C[C@H]1C[C@H](/C=C/[C@]2(O)OC[C@H](F)[C@H]2N(C)C)[C@H](OC)C1: 0.0
C#C[C@H]1C[C@H](/C=C/[C@]2(O)OC[C@H](F)[C@@H]2N(C)C)[C@@H](OC)C1: 2.0
C#C[C@H]1C[C@H](/C=C\[C@@]2(O)OC[C@H](F)[C@@H]2N(C)C)[C@@H](OC)C1: 2.6
C#C[C@H]1C[C@H](/C=C\[C@]2(O)OC[C@H](F)[C@H]2N(C)C)[C@H](OC)C1: 3.3

## C12H8N2 (±0.6 kcal/mol)

c1ccc2c(c1)ncc1ccncc12: 0.0
c1cc2cc3cnccc3cc2cn1: 6.1
N#Cc1cc(-c2ccccc2)ccn1: 13.8

## C15H12N6O2 (±0.3 kcal/mol)

O=[N+]([O-])c1cnn(/C=N/c2c3c(cc4cnncc24)CCC3)c1: 0.0
O=[N+]([O-])c1cnn(/C=N\c2c3c(cc4cnncc24)CCC3)c1: 2.8